**Computed bonds broken and formed (isolated molecules, 298.15 K, bond dissociation enthalpies in kJ/mol, machine-learned potential, ±2 kJ/mol)**

O=C(O)OCc1ccc(Cl)cc1 + chlorine, ClCl → O=C(O)OCc1ccc(Cl)cc1Cl + hydrogen chloride, Cl; broken C-H in O=C(O)OCc1ccc(Cl)cc1 473.5, Cl-Cl in chlorine, ClCl 242.0; formed C-Cl in O=C(O)OCc1ccc(Cl)cc1Cl 403.2, H-Cl in hydrogen chloride, Cl 431.1; ΔH 715.5 - 834.3 = -118.8 kJ/mol

CC(C)C=CP + hydrogen fluoride, F → FC=CP + propane, CCC; broken C-C in CC(C)C=CP 408.3, F-H in hydrogen fluoride, F 570.3; formed C-F in FC=CP 513.3, C-H in propane, CCC 411.8; ΔH 978.6 - 925.1 = 53.5 kJ/mol